Relaxed molecules, calculated positions (Å). Atoms in the order of the SMILES, hydrogens last

C#CCSCc1cccs1:

18
C#CCSCc1cccs1
C -3.156 -0.661 0.524
C -2.284 -0.006 1.037
C -1.205 0.787 1.611
S -0.783 2.237 0.608
C -0.314 1.388 -0.928
C 0.800 0.413 -0.761
C 0.701 -0.951 -0.705
C 1.954 -1.590 -0.490
C 2.979 -0.695 -0.383
S 2.430 0.920 -0.538
H -3.936 -1.237 0.092
H -0.315 0.172 1.741
H -1.494 1.182 2.584
H -0.055 2.191 -1.617
H -1.190 0.872 -1.320
H -0.241 -1.469 -0.810
H 2.087 -2.657 -0.419
H 4.025 -0.896 -0.225

Triple bond: C1#C2
Aromatic bonds: C6:C7, C6:S10, C7:C8, C8:C9, C9:S10

Angles: C1–C2–C3 178°, C2–C3–S4 113°, C3–S4–C5 99°, S4–C5–C6 114°, C5–C6–C7 127°, C5–C6–S10 122°, C7–C6–S10 111°, C6–C7–C8 113°, C7–C8–C9 112°, C8–C9–S10 112°, C6–S10–C9 92°

C[Si](C)(C)[C@@H]1C(=O)NC(=O)[C@H]1c1ccc(F)cc1:

34
C[Si](C)(C)[C@@H]1C(=O)NC(=O)[C@H]1c1ccc(F)cc1
C 1.370 1.154 3.260
Si 1.525 0.190 1.680
C 2.112 -1.552 2.001
C 2.657 1.062 0.480
C -0.192 0.072 0.860
C -1.104 -0.759 1.718
O -1.541 -0.503 2.815
N -1.345 -1.948 1.041
C -0.794 -2.006 -0.224
O -0.824 -2.959 -0.958
C -0.162 -0.641 -0.504
C -0.927 0.049 -1.610
C -2.153 0.667 -1.364
C -2.872 1.263 -2.394
C -2.344 1.231 -3.672
F -3.029 1.811 -4.669
C -1.136 0.624 -3.955
C -0.433 0.030 -2.913
H 2.324 1.188 3.788
H 0.626 0.702 3.916
H 1.060 2.181 3.062
H 1.469 -2.053 2.726
H 3.124 -1.544 2.406
H 2.126 -2.154 1.091
H 2.784 0.509 -0.451
H 2.277 2.054 0.232
H 3.645 1.188 0.925
H -0.588 1.086 0.799
H -1.872 -2.705 1.444
H 0.851 -0.834 -0.864
H -2.563 0.689 -0.362
H -3.821 1.745 -2.216
H -0.760 0.620 -4.967
H 0.510 -0.457 -3.117

Double bonds: C6=O7, C9=O10
Aromatic bonds: C12:C13, C12:C18, C13:C14, C14:C15, C15:C17, C17:C18

Angles: C1–Si2–C3 111°, C1–Si2–C4 111°, C1–Si2–C5 109°, C3–Si2–C4 111°, C3–Si2–C5 107°, C4–Si2–C5 107°, Si2–C5–C6 110°, Si2–C5–C11 113°, C6–C5–C11 105°, C5–C6–O7 128°, C5–C6–N8 107°, O7–C6–N8 124°, C6–N8–C9 114°, N8–C9–O10 126°, N8–C9–C11 107°, O10–C9–C11 127°, C5–C11–C9 104°, C5–C11–C12 115°, C9–C11–C12 109°, C11–C12–C13 121°, C11–C12–C18 120°, C13–C12–C18 119°, C12–C13–C14 121°, C13–C14–C15 119°, C14–C15–F16 119°, C14–C15–C17 122°, F16–C15–C17 119°, C15–C17–C18 118°, C12–C18–C17 121°

CC#C/C=N\CCC(=O)O:

19
CC#C/C=N\CCC(=O)O
C -1.317 -1.994 3.283
C -0.605 -0.978 2.517
C -0.021 -0.134 1.878
C 0.688 0.891 1.171
N 0.630 1.113 -0.084
C -0.208 0.273 -0.929
C 0.495 0.021 -2.259
C 0.758 1.259 -3.100
O 0.622 1.269 -4.294
O 1.180 2.343 -2.436
H -0.641 -2.492 3.975
H -2.119 -1.535 3.858
H -1.751 -2.740 2.621
H 1.325 1.537 1.763
H -1.142 0.813 -1.101
H -0.453 -0.675 -0.446
H -0.093 -0.658 -2.871
H 1.459 -0.456 -2.068
H 1.191 2.144 -1.478

Double bonds: C4=N5, C8=O9
Triple bond: C2#C3

Angles: C1–C2–C3 180°, C2–C3–C4 178°, C3–C4–N5 126°, C4–N5–C6 120°, N5–C6–C7 110°, C6–C7–C8 115°, C7–C8–O9 122°, C7–C8–O10 116°, O9–C8–O10 121°

C4=N5 Z: C3 and C6 on the same side

C=CO[C@@H](/C=C/OC(C)=O)c1ccc(OC)cc1:

34
C=CO[C@@H](/C=C/OC(C)=O)c1ccc(OC)cc1
C -3.583 -0.505 0.968
C -2.856 -1.491 1.493
O -1.505 -1.590 1.574
C -0.749 -0.481 1.087
C 0.638 -0.655 1.614
C 1.204 0.265 2.382
O 2.500 0.089 2.822
C 3.059 1.117 3.518
C 4.438 0.748 3.965
O 2.499 2.155 3.736
C -0.751 -0.416 -0.424
C -0.800 -1.577 -1.196
C -0.747 -1.509 -2.576
C -0.640 -0.272 -3.215
O -0.599 -0.309 -4.573
C -0.511 0.932 -5.245
C -0.589 0.894 -2.458
C -0.645 0.808 -1.067
H -3.158 0.358 0.483
H -4.657 -0.588 1.013
H -3.315 -2.361 1.942
H -1.177 0.443 1.491
H 1.181 -1.545 1.319
H 0.730 1.179 2.707
H 4.367 -0.024 4.730
H 5.005 0.340 3.133
H 4.929 1.624 4.373
H -0.893 -2.538 -0.707
H -0.791 -2.402 -3.184
H -0.507 0.699 -6.304
H 0.410 1.458 -4.983
H -1.368 1.566 -5.015
H -0.510 1.864 -2.926
H -0.604 1.719 -0.483

Double bonds: C1=C2, C5=C6, C8=O10
Aromatic bonds: C11:C12, C11:C18, C12:C13, C13:C14, C14:C17, C17:C18

Angles: C1–C2–O3 128°, C2–O3–C4 117°, O3–C4–C5 106°, O3–C4–C11 112°, C5–C4–C11 111°, C4–C5–C6 121°, C5–C6–O7 120°, C6–O7–C8 117°, O7–C8–C9 110°, O7–C8–O10 124°, C9–C8–O10 126°, C4–C11–C12 121°, C4–C11–C18 120°, C12–C11–C18 119°, C11–C12–C13 121°, C12–C13–C14 120°, C13–C14–O15 116°, C13–C14–C17 120°, O15–C14–C17 124°, C14–O15–C16 117°, C14–C17–C18 119°, C11–C18–C17 121°

C4 [C@@H]: H22, C5, C11 clockwise seen from O3
C5=C6 E: C4 and O7 on opposite sides

O=C(O)N(c1ccc(F)cc1)C(F)(F)F:

20
O=C(O)N(c1ccc(F)cc1)C(F)(F)F
O 2.872 1.624 -1.093
C 2.125 0.825 -0.598
O 2.467 -0.430 -0.260
N 0.799 1.066 -0.281
C -0.094 0.004 0.089
C -0.730 -0.740 -0.897
C -1.592 -1.768 -0.539
C -1.792 -2.022 0.807
F -2.619 -3.014 1.157
C -1.169 -1.291 1.804
C -0.312 -0.264 1.433
C 0.262 2.334 -0.643
F 0.226 2.516 -1.965
F -0.986 2.417 -0.195
F 0.955 3.333 -0.119
H 3.397 -0.513 -0.501
H -0.548 -0.515 -1.939
H -2.101 -2.364 -1.280
H -1.357 -1.528 2.840
H 0.193 0.328 2.181

Double bond: O1=C2
Aromatic bonds: C5:C6, C5:C11, C6:C7, C7:C8, C8:C10, C10:C11

Angles: O1–C2–O3 125°, O1–C2–N4 125°, O3–C2–N4 110°, C2–N4–C5 122°, C2–N4–C12 117°, C5–N4–C12 119°, N4–C5–C6 120°, N4–C5–C11 119°, C6–C5–C11 121°, C5–C6–C7 120°, C6–C7–C8 118°, C7–C8–F9 119°, C7–C8–C10 123°, F9–C8–C10 119°, C8–C10–C11 118°, C5–C11–C10 120°, N4–C12–F13 113°, N4–C12–F14 109°, N4–C12–F15 112°, F13–C12–F14 107°, F13–C12–F15 108°, F14–C12–F15 108°

COc1ccc(/C=C\[C@@H]2C[C@H]2c2ccco2)cc1:

34
COc1ccc(/C=C\[C@@H]2C[C@H]2c2ccco2)cc1
C -0.506 4.538 -2.904
O -1.026 3.492 -2.109
C -0.213 2.425 -1.889
C -0.755 1.393 -1.120
C -0.006 0.267 -0.832
C 1.312 0.134 -1.300
C 2.144 -1.045 -1.027
C 2.117 -1.825 0.064
C 1.278 -1.613 1.258
C 1.386 -2.527 2.440
C 0.160 -2.602 1.571
C -1.128 -2.085 2.031
C -2.413 -2.377 1.700
C -3.239 -1.484 2.459
C -2.394 -0.721 3.188
O -1.099 -1.071 2.942
C 1.822 1.161 -2.091
C 1.082 2.304 -2.385
H -0.260 4.185 -3.908
H 0.382 4.977 -2.448
H -1.290 5.285 -2.966
H -1.771 1.491 -0.764
H -0.461 -0.529 -0.261
H 2.868 -1.289 -1.796
H 2.786 -2.679 0.092
H 1.023 -0.585 1.481
H 1.264 -2.092 3.420
H 2.084 -3.349 2.373
H 0.079 -3.448 0.905
H -2.729 -3.131 1.001
H -4.312 -1.423 2.458
H -2.537 0.074 3.896
H 2.827 1.075 -2.483
H 1.521 3.077 -2.996

Double bond: C7=C8
Aromatic bonds: C3:C4, C3:C18, C4:C5, C5:C6, C6:C17, C12:C13, C12:O16, C13:C14, C14:C15, C15:O16, C17:C18

Angles: C1–O2–C3 117°, O2–C3–C4 116°, O2–C3–C18 125°, C4–C3–C18 120°, C3–C4–C5 120°, C4–C5–C6 121°, C5–C6–C7 123°, C5–C6–C17 118°, C7–C6–C17 119°, C6–C7–C8 127°, C7–C8–C9 126°, C8–C9–C10 121°, C8–C9–C11 119°, C10–C9–C11 60°, C9–C10–C11 61°, C9–C11–C10 59°, C9–C11–C12 119°, C10–C11–C12 121°, C11–C12–C13 133°, C11–C12–O16 117°, C13–C12–O16 110°, C12–C13–C14 106°, C13–C14–C15 106°, C14–C15–O16 111°, C12–O16–C15 107°, C6–C17–C18 122°, C3–C18–C17 119°

C7=C8 Z: C6 and C9 on the same side